# Deprotonation enthalpies of C#CC=CCOC(C)=O (calculated, gas phase, 298.15 K, ±0.02 eV)

ion formed: atom; deprotonation enthalpy (eV)
C#CC=CCOC([CH2-])=O: C; 15.947
[C-]#CC=CCOC(C)=O: C; 15.959